Computed bond dissociation enthalpies (isolated molecules, 298.15 K, some bonds left out, ±0.03 eV):

**N#Cc1cc(Br)on1**

bond	radicals formed	bond dissociation enthalpy (eV)
C-C	[C]#N + Brc1c[c]no1	5.707
C-Br	N#Cc1c[c]on1 + [Br]	3.668
C-H	N#Cc1[c]c(Br)on1 + [H]	5.373

**CCOc1cc(N)cc(C(C)(C)C)n1**

bond	radicals formed	bond dissociation enthalpy (eV)
C-C	[CH3] + [CH2]Oc1cc(N)cc(C(C)(C)C)n1	3.866
C-O	[CH2]C + CC(C)(C)c1cc(N)cc([O])n1	3.287
C-O	CC[O] + CC(C)(C)c1cc(N)c[c]n1	4.517
C-N	CCOc1c[c]cc(C(C)(C)C)n1 + [NH2]	4.602
C-C	CCOc1cc(N)c[c]n1 + C[C](C)C	4.199
C-C	CCOc1cc(N)cc([C](C)C)n1 + [CH3]	3.328
C-H	[CH2]COc1cc(N)cc(C(C)(C)C)n1 + [H]	4.450
C-H	C[CH]Oc1cc(N)cc(C(C)(C)C)n1 + [H]	4.205
C-H	CCOc1[c]c(N)cc(C(C)(C)C)n1 + [H]	5.019
N-H	CCOc1cc([NH])cc(C(C)(C)C)n1 + [H]	4.173
C-H	CCOc1cc(N)[c]c(C(C)(C)C)n1 + [H]	4.929

**N#CN1CSCCC1C=Nc1cc[nH]c1**

bond	radicals formed	bond dissociation enthalpy (eV)
C-N	[C]#N + C(=Nc1cc[nH]c1)C1CCSC[N]1	4.660
C-C	N#CN1[CH]CCSC1 + [CH]=Nc1cc[nH]c1	3.734
C-N	[N]=CC1CCSCN1C#N + [c]1cc[nH]c1	4.264
C-H	N#CN1[CH]SCCC1C=Nc1cc[nH]c1 + [H]	3.994
C-H	N#CN1CS[CH]CC1C=Nc1cc[nH]c1 + [H]	4.042
C-H	N#CN1CSC[CH]C1C=Nc1cc[nH]c1 + [H]	4.350
C-H	N#CN1CSCC[C]1C=Nc1cc[nH]c1 + [H]	3.390
C-H	N#CN1CSCCC1[C]=Nc1cc[nH]c1 + [H]	4.243
C-H	N#CN1CSCCC1C=Nc1[c]c[nH]c1 + [H]	5.183
C-H	N#CN1CSCCC1C=Nc1c[c][nH]c1 + [H]	5.172
N-H	N#CN1CSCCC1C=NC1=C[N]C=C1 + [H]	4.034
C-H	N#CN1CSCCC1C=Nc1[c][nH]cc1 + [H]	5.220

**CC(=O)OCOC(=O)CP(=O)(O)O**

bond	radicals formed	bond dissociation enthalpy (eV)
C-C	[CH3] + O=[C]OCOC(=O)CP(=O)(O)O	4.328
C-O	C[C]=O + [O]COC(=O)CP(=O)(O)O	4.377
C-O	CC([O])=O + [CH2]OC(=O)CP(=O)(O)O	4.050
C-O	[CH2]OC(C)=O + [O]C(=O)CP(=O)(O)O	4.189
C-O	CC(=O)OC[O] + O=[C]CP(=O)(O)O	4.432
C-C	CC(=O)OCO[C]=O + [CH2]P(=O)(O)O	4.246
C-P	[CH2]C(=O)OCOC(C)=O + O=[P](O)O	4.001
O-P	CC(=O)OCOC(=O)C[P](=O)O + [OH]	5.309
C-H	[CH2]C(=O)OCOC(=O)CP(=O)(O)O + [H]	4.324
C-H	CC(=O)O[CH]OC(=O)CP(=O)(O)O + [H]	4.502
C-H	CC(=O)OCOC(=O)[CH]P(=O)(O)O + [H]	4.303
O-H	CC(=O)OCOC(=O)CP([O])(=O)O + [H]	5.106

**CCOC(=O)C(NC)Oc1nnncc1OCC**

bond	radicals formed	bond dissociation enthalpy (eV)
C-C	[CH3] + [CH2]OC(=O)C(NC)Oc1nnncc1OCC	3.938
C-O	CC[O] + CCOc1cnnnc1OC([C]=O)NC	4.384
C-C	CCO[C]=O + CCOc1cnnnc1O[CH]NC	3.720
C-N	CCOC(=O)[CH]Oc1nnncc1OCC + C[NH]	3.445
C-N	CCOC(=O)C([NH])Oc1nnncc1OCC + [CH3]	3.611
C-O	CCOC(=O)[CH]NC + CCOc1cnnnc1[O]	2.427
C-O	CCOC(=O)C([O])NC + CCOc1[c]nnnc1	4.387
C-O	CCOC(=O)C(NC)Oc1[c]cnnn1 + CC[O]	4.317
C-O	CCOC(=O)C(NC)Oc1nnncc1[O] + [CH2]C	3.005
C-C	[CH2]Oc1cnnnc1OC(NC)C(=O)OCC + [CH3]	3.874
C-H	[CH2]COC(=O)C(NC)Oc1nnncc1OCC + [H]	4.442
C-H	C[CH]OC(=O)C(NC)Oc1nnncc1OCC + [H]	4.213
C-H	CCOC(=O)[C](NC)Oc1nnncc1OCC + [H]	3.690
N-H	CCOC(=O)C([N]C)Oc1nnncc1OCC + [H]	4.248
C-H	[CH2]NC(Oc1nnncc1OCC)C(=O)OCC + [H]	4.054
C-H	CCOC(=O)C(NC)Oc1nnn[c]c1OCC + [H]	4.635
C-H	C[CH]Oc1cnnnc1OC(NC)C(=O)OCC + [H]	4.119
C-H	[CH2]COc1cnnnc1OC(NC)C(=O)OCC + [H]	4.426

**C=Cc1ccc2cccc(C(=O)O)c2c1**

bond	radicals formed	bond dissociation enthalpy (eV)
C-C	[CH]=C + O=C(O)c1cccc2cc[c]cc12	5.053
C-C	C=Cc1ccc2ccc[c]c2c1 + O=[C]O	4.543
C-O	C=Cc1ccc2cccc([C]=O)c2c1 + [OH]	4.651
C-H	[CH]=Cc1ccc2cccc(C(=O)O)c2c1 + [H]	4.806
C-H	C=[C]c1ccc2cccc(C(=O)O)c2c1 + [H]	4.439
C-H	C=Cc1[c]cc2cccc(C(=O)O)c2c1 + [H]	4.869
C-H	C=Cc1c[c]c2cccc(C(=O)O)c2c1 + [H]	4.901
C-H	C=Cc1ccc2[c]ccc(C(=O)O)c2c1 + [H]	4.901
C-H	C=Cc1ccc2c[c]cc(C(=O)O)c2c1 + [H]	4.914
C-H	C=Cc1ccc2cc[c]c(C(=O)O)c2c1 + [H]	4.902
O-H	C=Cc1ccc2cccc(C([O])=O)c2c1 + [H]	4.694
C-H	C=Cc1[c]c2c(C(=O)O)cccc2cc1 + [H]	4.865